Binding of pairs of molecules (calculated, isolated molecules, best geometry found, against the relaxed molecules far apart, ±0.1 kcal/mol):

pair: interaction energy (kcal/mol) | closest contact
pyridine, c1ccncc1 with chloroform, ClC(Cl)Cl: -6.2 | N···H 2.14 Å
hydrogen bromide, Br with uracil, O=c1cc[nH]c(=O)[nH]1: -7.7 | H···O 1.76 Å
CC[C@@H]([SiH3])Br with benzonitrile, N#Cc1ccccc1: -5.1 | H···C 2.70 Å
C1CC1[C@@H]1CS1 with formamide, NC=O: -5.1 | S···H 2.61 Å
C#CC=N with benzonitrile, N#Cc1ccccc1: -5.1 | H···N 2.42 Å
phenol, Oc1ccccc1 with naphthalene, c1ccc2ccccc2c1: -6.2 | H···C 2.53 Å
O=C1CCC1 with fluoromethane, CF: -4.4 | O···H 2.44 Å
O=CCP with methanol, CO: -7.3 | O···H 1.93 Å
ethylene, C=C with thiophene, c1ccsc1: -2.0 | H···C 2.89 Å
CS[C@@H]1CS1 with phenol, Oc1ccccc1: -6.9 | S···H 2.45 Å
chloroform, ClC(Cl)Cl with dimethyl disulfide, CSSC: -4.9 | H···S 2.58 Å
C/N=N/CC=O with fluorobenzene, Fc1ccccc1: -3.9 | H···H 2.92 Å